Enthalpies of homolysis of O=C1NC(S)C1C(F)(F)F, computed (isolated molecules, 298.15 K, from a machine-learned potential, ±0.02 eV):

| bond | radicals formed | enthalpy of homolysis (eV) |
| --- | --- | --- |
| C-S | O=C1N[CH]C1C(F)(F)F + [SH] (sulfanyl radical) | 3.181 |
| C-C | O=C1[CH]C(S)N1 + F[C](F)F | 4.191 |
| C-F | O=C1NC(S)C1[C](F)F + [F] (fluorine atom) | 5.453 |
| N-H | O=C1[N]C(S)C1C(F)(F)F + [H] (hydrogen atom) | 4.779 |
| C-H | O=C1N[C](S)C1C(F)(F)F + [H] (hydrogen atom) | 4.103 |
| S-H | O=C1NC([S])C1C(F)(F)F + [H] (hydrogen atom) | 3.828 |
| C-H | O=C1NC(S)[C]1C(F)(F)F + [H] (hydrogen atom) | 4.466 |